Geometry and vibrations, calculated (gas phase, Å, at the energy minimum)

COC(=O)c1ccccc1C(C)(C)C, C12H16O2

Vibrational wavenumbers, cm⁻¹: 41, 75, 87, 118, 140, 167, 191, 229, 242, 264, 272, 302, 330, 339, 367, 374, 389, 416, 484, 543, 554, 575, 664, 729, 754, 772, 804, 836, 866, 891, 948, 955, 965, 969, 1001, 1003, 1046, 1058, 1074, 1102, 1152, 1160, 1184, 1186, 1222, 1239, 1244, 1290, 1293, 1317, 1327, 1400, 1402, 1431, 1473, 1478, 1484, 1496, 1496, 1498, 1507, 1514, 1520, 1531, 1536, 1619, 1647, 1781, 3029, 3033, 3040, 3064, 3098, 3105, 3113, 3114, 3143, 3145, 3156, 3182, 3184, 3192, 3209, 3228
Zero-point energy: 672 kJ/mol
Entropy at 298.15 K (vibrations below 60 cm^-1 counted as 60): 487.5 J/(mol K)
Rotational constants (GHz): 0.863, 0.655, 0.433

30
C12H16O2
H 0.203 0.738 -2.195
H -0.328 -0.912 -1.843
H -2.493 0.737 1.967
C 0.539 -0.260 -1.912
C -0.789 1.890 2.564
H -3.951 -1.918 -0.300
H 2.241 1.700 1.107
O -1.396 -2.000 0.141
C -1.607 -0.813 0.126
H -4.383 -0.648 -1.481
H 2.468 1.574 -1.205
C -1.446 0.944 1.794
C -3.576 -1.229 -1.053
H 2.355 -1.594 0.724
H -3.056 -1.794 -1.823
C 0.550 2.142 2.308
C 1.356 -0.213 -0.614
H 2.318 -2.115 -0.964
C 2.654 0.532 -0.941
C 1.206 1.459 1.291
H 0.860 -2.237 0.035
H 3.363 0.503 -0.114
H -1.316 2.422 3.343
C 0.577 0.489 0.504
H 1.088 2.879 2.888
O -2.691 -0.273 -0.456
C -0.779 0.235 0.793
H 1.165 -0.649 -2.715
H 3.130 0.047 -1.793
C 1.738 -1.633 -0.175

C#CCC1CCCCC1 (propargylcyclohexane), C9H14

Vibrational wavenumbers, cm⁻¹: 71, 103, 165, 233, 284, 326, 338, 368, 432, 444, 498, 574, 639, 646, 794, 803, 852, 862, 905, 928, 946, 963, 999, 1055, 1074, 1094, 1106, 1130, 1159, 1204, 1231, 1285, 1294, 1304, 1310, 1345, 1362, 1375, 1387, 1390, 1394, 1408, 1478, 1488, 1491, 1493, 1498, 1511, 2173, 3002, 3004, 3015, 3018, 3021, 3024, 3032, 3061, 3074, 3074, 3075, 3080, 3083, 3465
Zero-point energy: 546 kJ/mol
Entropy at 298.15 K (vibrations below 60 cm^-1 counted as 60): 385.7 J/(mol K)
Rotational constants (GHz): 3.554, 0.944, 0.795

23
C9H14
H 1.540 1.106 1.359
H -2.083 0.600 2.300
C -1.309 -0.441 0.573
H 1.578 0.529 -1.051
C 0.628 0.689 -0.540
H -0.871 -1.021 -2.098
H -2.022 0.034 -0.111
C -0.210 -1.538 -1.398
C 0.819 1.577 0.685
H -0.721 -2.457 -1.102
C -1.126 0.445 1.801
H 2.994 -2.407 -3.094
H 0.700 -1.176 0.504
H -1.190 2.334 0.781
H -1.738 -1.404 0.859
C 2.078 -2.161 -2.617
C 0.008 -0.654 -0.167
H 1.244 2.537 0.389
H -0.475 -0.068 2.517
H -0.342 2.391 2.317
C -0.498 1.783 1.425
C 1.034 -1.886 -2.081
H -0.037 1.191 -1.252

C[S@@](=O)[C@@H](Cl)CCN, C4H10ClNOS

Vibrational wavenumbers, cm⁻¹: 54, 65, 124, 161, 197, 203, 251, 278, 284, 342, 354, 416, 500, 686, 702, 784, 829, 903, 930, 953, 970, 1018, 1095, 1104, 1110, 1157, 1193, 1254, 1321, 1331, 1335, 1398, 1427, 1458, 1471, 1481, 1522, 1661, 3006, 3042, 3049, 3084, 3098, 3114, 3156, 3168, 3508, 3597
Zero-point energy: 384 kJ/mol
Entropy at 298.15 K (vibrations below 60 cm^-1 counted as 60): 419.3 J/(mol K)
Rotational constants (GHz): 1.865, 0.998, 0.764

18
C4H10ClNOS
Cl 0.357 0.510 2.120
H -1.896 -1.743 -1.236
C 2.989 0.383 0.184
O 1.480 1.056 -1.861
H 2.903 -0.632 -0.198
H 3.018 0.402 1.270
H 0.528 -0.771 0.151
H -0.959 0.642 -1.298
C -1.059 0.647 -0.210
N -1.822 -1.673 -0.229
S 1.578 1.323 -0.406
C -2.154 -0.320 0.212
H -1.315 1.663 0.095
H -3.107 0.049 -0.181
H -2.470 -2.343 0.160
H -2.233 -0.330 1.299
H 3.870 0.866 -0.228
C 0.293 0.272 0.356